A distorted molecule: computed positions (Å) and forces (eV/Å, ±0.009); atoms in the order of the SMILES, hydrogens last

# C=C[C@H](C=O)O/C=C\c1ccc([N+](=O)[O-])cc1

Energy above the relaxed shape: 4.945 eV

Positions:
C1 3.364 1.322 -0.357
C2 2.965 1.740 -1.606
C3 1.796 1.316 -2.311
C4 0.895 2.558 -2.515
O5 1.056 3.276 -3.535
O6 0.892 0.437 -1.434
C7 0.036 -0.275 -2.152
C8 -0.873 -0.829 -1.451
C9 -1.243 -1.073 0.015
C10 -2.139 -1.769 0.424
C11 -2.613 -1.968 1.710
C12 -1.825 -1.319 2.639
N13 -2.125 -1.493 3.986
O14 -1.381 -0.908 4.969
O15 -3.176 -2.149 4.362
C16 -0.707 -0.554 2.412
C17 -0.384 -0.345 1.025
H18 4.209 1.659 -0.078
H19 2.861 0.612 0.204
H20 3.530 2.499 -2.243
H21 1.979 0.896 -3.314
H22 0.134 2.936 -1.909
H23 0.041 -0.293 -3.221
H24 -1.702 -1.490 -1.953
H25 -2.944 -2.191 -0.313
H26 -3.426 -2.616 1.964
H27 -0.101 -0.039 3.163
H28 0.403 0.103 0.760

Forces:
C1 -4.852 -0.156 -5.344
C2 2.385 0.325 1.559
C3 -4.224 -0.240 0.967
C4 1.944 1.860 -4.843
O5 0.041 -1.885 2.056
O6 4.081 2.083 -1.562
C7 0.901 1.180 -0.331
C8 -7.324 -5.709 1.860
C9 12.997 10.132 -3.035
C10 -12.722 -8.043 0.611
C11 1.935 0.843 0.754
C12 -0.527 -0.739 0.987
N13 -1.632 0.099 7.733
O14 -2.280 -2.051 -4.200
O15 2.952 1.604 -1.739
C16 1.812 1.731 -3.937
C17 -7.594 -5.659 3.171
H18 5.757 2.340 2.417
H19 -1.034 -1.150 0.798
H20 -0.420 -1.086 1.291
H21 -0.077 -0.185 0.508
H22 -1.120 -0.364 2.033
H23 0.295 0.062 -0.407
H24 1.852 1.429 -0.049
H25 1.906 0.430 0.731
H26 -0.191 0.071 0.106
H27 -0.621 -0.599 -0.061
H28 5.758 3.675 -2.071